Distorted molecules: computed positions (bohr) and forces (hartree/bohr, ±0.00018); atoms in the order of the SMILES, hydrogens last

CC(=O)O/C=C/C=C\C=C\CC(=O)O

Energy above the relaxed shape: 0.0135 hartree

atom	x (bohr)	y (bohr)	z (bohr)	Fx (hartree/bohr)	Fy (hartree/bohr)	Fz (hartree/bohr)
C1	8.005	-6.916	-2.222	-0.0005	0.0008	-0.0004
C2	5.185	-7.126	-2.230	-0.0017	-0.0023	-0.0006
O3	3.980	-8.999	-2.653	0.0013	0.0007	0.0001
O4	4.124	-4.843	-1.676	-0.0032	0.0071	0.0016
C5	1.525	-4.733	-1.602	0.0111	-0.0610	-0.0146
C6	0.277	-2.706	-1.097	0.0551	0.1108	0.0252
C7	-2.330	-2.342	-0.943	-0.0357	-0.0145	-0.0027
C8	-3.654	-0.233	-0.388	0.0038	0.0014	0.0004
C9	-2.597	2.224	0.193	0.0006	0.0010	0.0001
C10	-4.026	4.237	0.766	0.0001	-0.0005	-0.0004
C11	-2.967	6.787	1.337	0.0006	-0.0003	0.0000
C12	-3.954	7.865	3.780	-0.0006	0.0002	0.0007
O13	-5.681	7.044	5.004	0.0004	0.0001	-0.0004
O14	-2.669	9.966	4.447	0.0001	-0.0002	-0.0003
H15	8.640	-6.289	-0.372	0.0003	0.0001	0.0003
H16	8.594	-5.504	-3.597	0.0000	-0.0002	0.0002
H17	8.821	-8.737	-2.678	0.0000	-0.0002	0.0000
H18	0.562	-6.488	-1.995	0.0036	-0.0041	-0.0010
H19	1.565	-0.907	-0.697	-0.0276	-0.0385	-0.0086
H20	-3.376	-4.058	-1.330	-0.0071	0.0005	0.0003
H21	-5.697	-0.362	-0.355	0.0005	-0.0006	-0.0001
H22	-0.560	2.443	0.164	-0.0002	-0.0003	0.0000
H23	-6.063	4.048	0.834	-0.0003	0.0000	0.0001
H24	-0.909	6.757	1.412	-0.0003	0.0000	0.0000
H25	-3.474	8.149	-0.133	0.0000	0.0001	-0.0001
H26	-3.435	10.563	5.991	-0.0001	0.0000	0.0001

Bond to hydrogen, length, relaxed length, force on H away from its neighbour:
C1–H15 2.054 2.054 0.0004
C1–H16 2.057 2.057 -0.0003
C1–H17 2.047 2.047 0.0002
C5–H18 2.040 2.040 0.0020
C6–H19 2.248 2.044 -0.0481
C7–H20 2.047 2.047 0.0032
C8–H21 2.047 2.047 -0.0005
C9–H22 2.049 2.049 -0.0002
C10–H23 2.047 2.047 0.0003
C11–H24 2.060 2.060 -0.0003
C11–H25 2.067 2.067 0.0001
O14–H26 1.824 1.824 0.0001

C=CC[C@H]1O[C@H]1OC

Energy above the relaxed shape: 0.0157 hartree

atom	x (bohr)	y (bohr)	z (bohr)	Fx (hartree/bohr)	Fy (hartree/bohr)	Fz (hartree/bohr)
C1	-2.328	-1.038	-5.680	0.0050	0.0119	0.0051
C2	-0.873	-0.577	-3.653	-0.0359	-0.0307	-0.0083
C3	-1.478	-1.776	-1.137	0.0848	0.0353	0.0133
C4	-1.896	0.313	0.771	-0.0300	0.0047	-0.0108
O5	-1.520	-0.276	3.365	-0.0022	-0.0061	0.0169
C6	0.091	1.513	2.233	-0.0060	0.0111	-0.0037
O7	2.505	0.798	1.813	0.0126	0.0012	-0.0060
C8	4.031	1.016	4.036	-0.0009	-0.0733	-0.0337
H9	-4.012	-2.184	-5.518	0.0007	-0.0009	-0.0011
H10	-1.952	-0.130	-7.475	0.0004	-0.0034	-0.0002
H11	0.769	0.537	-3.831	0.0161	0.0126	0.0025
H12	0.290	-2.835	-0.509	-0.0221	0.0119	-0.0052
H13	-2.932	-3.048	-1.128	-0.0420	-0.0290	-0.0059
H14	-3.666	1.426	0.461	0.0164	-0.0086	0.0003
H15	-0.162	3.453	2.938	0.0023	-0.0075	-0.0015
H16	3.318	-0.371	5.368	0.0014	0.0019	0.0081
H17	5.923	0.421	3.450	-0.0032	0.0083	0.0042
H18	3.911	2.796	4.702	0.0025	0.0608	0.0260

Bond to hydrogen, length, relaxed length, force on H away from its neighbour:
C1–H9 2.043 2.047 -0.0002
C1–H10 2.046 2.041 -0.0013
C2–H11 1.992 2.050 0.0201
C3–H12 2.154 2.057 -0.0255
C3–H13 1.932 2.061 0.0507
C4–H14 2.114 2.050 -0.0183
C6–H15 2.080 2.055 -0.0078
C8–H16 2.051 2.060 0.0035
C8–H17 2.068 2.048 -0.0065
C8–H18 1.904 2.065 0.0658